## Electron affinities of radicals, calculated (gas phase, 298.15 K, ±0.019 eV)

radical	anion	electron affinity (eV)
CSC[C](C)C#N	CSC[C-](C)C#N	1.639